Enthalpies of isomers of C15H31F3O2Si2, computed (gas phase, 298.15 K, from a machine-learned potential, ±1.3 kJ/mol)

isomer: ΔH relative to the lowest isomer listed (kJ/mol)
- CC(C)C[Si](C)(C)[C@@H]1[C@H](O)C[C@@H]([Si](C)(C)C)O[C@H]1C(F)(F)F: 0
- CC(C)C[Si](C)(C)[C@@H]1[C@H](O)C[C@H]([Si](C)(C)C)O[C@H]1C(F)(F)F: 9
- CC(C)C[Si](C)(C)[C@@H]1[C@@H](O)C[C@H]([Si](C)(C)C)O[C@@H]1C(F)(F)F: 4
- CC(C)C[Si](C)(C)[C@@H]1[C@H](C(F)(F)F)O[C@@H]([Si](C)(C)C)C[C@@H]1O: 17